Bond lengths and angles, calculated (gas phase, atoms numbered as in the SMILES, hydrogens last):

C=C(/C=C/C1CCC1)CC:

bond: length (Å)
- C1=C2: 1.342
- C2-C3: 1.464
- C3=C4: 1.340
- C4-C5: 1.484
- C5-C6: 1.552
- C6-C7: 1.543
- C7-C8: 1.543
- C2-C9: 1.506
- C9-C10: 1.520
- C8-C5: 1.551

angle: value (degrees)
- C1-C2-C3: 119.1
- C1-C2-C9: 123.0
- C3-C2-C9: 117.9
- C2-C3-C4: 125.8
- C3-C4-C5: 124.5
- C4-C5-C6: 118.6
- C4-C5-C8: 119.0
- C6-C5-C8: 87.3
- C5-C6-C7: 88.5
- C6-C7-C8: 87.9
- C7-C8-C5: 88.5
- C2-C9-C10: 115.5

C=C(/C=C\C1CCC1)CC:

bond: length (Å)
- C1=C2: 1.339
- C2-C3: 1.473
- C3=C4: 1.341
- C4-C5: 1.486
- C5-C6: 1.553
- C6-C7: 1.543
- C7-C8: 1.543
- C2-C9: 1.505
- C9-C10: 1.527
- C8-C5: 1.549

angle: value (degrees)
- C1-C2-C3: 122.5
- C1-C2-C9: 121.8
- C3-C2-C9: 115.7
- C2-C3-C4: 127.0
- C3-C4-C5: 127.3
- C4-C5-C6: 118.9
- C4-C5-C8: 118.1
- C6-C5-C8: 87.5
- C5-C6-C7: 88.4
- C6-C7-C8: 88.0
- C7-C8-C5: 88.6
- C2-C9-C10: 112.2

C=C(/C=C/C1CCC1)CCl:

bond: length (Å)
- C1=C2: 1.341
- C2-C3: 1.460
- C3=C4: 1.340
- C4-C5: 1.483
- C5-C6: 1.552
- C6-C7: 1.543
- C7-C8: 1.543
- C2-C9: 1.495
- C9-Cl10: 1.798
- C8-C5: 1.552

angle: value (degrees)
- C1-C2-C3: 121.0
- C1-C2-C9: 119.4
- C3-C2-C9: 119.6
- C2-C3-C4: 125.6
- C3-C4-C5: 124.5
- C4-C5-C6: 118.7
- C4-C5-C8: 118.3
- C6-C5-C8: 87.4
- C5-C6-C7: 88.6
- C6-C7-C8: 88.0
- C7-C8-C5: 88.6
- C2-C9-Cl10: 112.0

C=C(/C=C\C1CCC1)CCl:

bond: length (Å)
- C1=C2: 1.338
- C2-C3: 1.470
- C3=C4: 1.340
- C4-C5: 1.485
- C5-C6: 1.549
- C6-C7: 1.543
- C7-C8: 1.543
- C2-C9: 1.495
- C9-Cl10: 1.796
- C8-C5: 1.553

angle: value (degrees)
- C1-C2-C3: 123.8
- C1-C2-C9: 119.9
- C3-C2-C9: 116.3
- C2-C3-C4: 126.3
- C3-C4-C5: 127.2
- C4-C5-C6: 118.2
- C4-C5-C8: 119.0
- C6-C5-C8: 87.4
- C5-C6-C7: 88.5
- C6-C7-C8: 88.0
- C7-C8-C5: 88.3
- C2-C9-Cl10: 111.0

C=C(/C=C/[C@@H]1CO1)C(F)(F)F:

bond: length (Å)
- C1=C2: 1.338
- C2-C3: 1.459
- C3=C4: 1.339
- C4-C5: 1.470
- C5-C6: 1.466
- C6-O7: 1.425
- C2-C8: 1.505
- C8-F9: 1.341
- C8-F10: 1.339
- C8-F11: 1.334
- O7-C5: 1.435

angle: value (degrees)
- C1-C2-C3: 122.1
- C1-C2-C8: 119.3
- C3-C2-C8: 118.6
- C2-C3-C4: 126.9
- C3-C4-C5: 122.0
- C4-C5-C6: 120.8
- C4-C5-O7: 115.8
- C6-C5-O7: 58.8
- C5-C6-O7: 59.5
- C6-O7-C5: 61.7
- C2-C8-F9: 111.5
- C2-C8-F10: 111.5
- C2-C8-F11: 112.5
- F9-C8-F10: 106.9

C=C(/C=C\[C@@H]1CO1)CO:

bond: length (Å)
- C1=C2: 1.343
- C2-C3: 1.464
- C3=C4: 1.343
- C4-C5: 1.476
- C5-C6: 1.469
- C6-O7: 1.421
- C2-C8: 1.504
- C8-O9: 1.423
- O7-C5: 1.439

angle: value (degrees)
- C1-C2-C3: 119.2
- C1-C2-C8: 118.7
- C3-C2-C8: 122.1
- C2-C3-C4: 130.5
- C3-C4-C5: 129.7
- C4-C5-C6: 119.5
- C4-C5-O7: 113.9
- C6-C5-O7: 58.5
- C5-C6-O7: 59.7
- C6-O7-C5: 61.8
- C2-C8-O9: 112.7